Calculated conformers (gas phase, atoms numbered as in the SMILES, hydrogens last, from a machine-learned potential, ±0.4 kJ/mol):

**CCO[SiH2]CO**

conformer	shape	relative energy (kJ/mol)
1	C1-C2-O3-Si4 180°; C2-O3-Si4-C5 174°; O3-Si4-C5-O6 -48°; Si4-C5-O6-H16 46°	0.0
2	C1-C2-O3-Si4 -171°; C2-O3-Si4-C5 -68°; O3-Si4-C5-O6 62°; Si4-C5-O6-H16 178°	1.3
3	C1-C2-O3-Si4 -165°; C2-O3-Si4-C5 73°; O3-Si4-C5-O6 -64°; Si4-C5-O6-H16 -179°	1.7
4	C1-C2-O3-Si4 180°; C2-O3-Si4-C5 -179°; O3-Si4-C5-O6 -179°; Si4-C5-O6-H16 -179°	3.4
5	C1-C2-O3-Si4 -169°; C2-O3-Si4-C5 -63°; O3-Si4-C5-O6 69°; Si4-C5-O6-H16 60°	3.9

**CCO[SiH2]S(C)(=O)=O**

conformer	shape	relative energy (kJ/mol)
1	C1-C2-O3-Si4 -118°; C2-O3-Si4-S5 68°; O3-Si4-S5-C6 66°	0.0
2	C1-C2-O3-Si4 173°; C2-O3-Si4-S5 69°; O3-Si4-S5-C6 65°	1.0
3	C1-C2-O3-Si4 162°; C2-O3-Si4-S5 -70°; O3-Si4-S5-C6 -66°	1.3
4	C1-C2-O3-Si4 111°; C2-O3-Si4-S5 -57°; O3-Si4-S5-C6 177°	5.4
5	C1-C2-O3-Si4 162°; C2-O3-Si4-S5 66°; O3-Si4-S5-C6 -171°	7.2